# Calculated bond lengths and angles of N#Cc1cccc(CO)c1 (isolated molecules, atoms numbered as in the SMILES, hydrogens last)

bond	length (Å)
N1#C2	1.158
C2-C3	1.435
C3:C4	1.396
C4:C5	1.387
C5:C6	1.391
C6:C7	1.393
C7-C8	1.508
C8-O9	1.414
C7:C10	1.391
C10:C3	1.395

angle	value (degrees)
N1-C2-C3	179.9
C2-C3-C4	119.7
C2-C3-C10	119.5
C4-C3-C10	120.7
C3-C4-C5	119.2
C4-C5-C6	120.2
C5-C6-C7	120.8
C6-C7-C8	120.6
C6-C7-C10	119.2
C8-C7-C10	120.2
C7-C8-O9	113.3
C7-C10-C3	119.9